## Computed reaction energies (isolated molecules, 298.15 K, machine-learned potential, ±0.6 kcal/mol)

reaction                                                                           type                                             reaction enthalpy (kcal/mol)
BC[N+](=O)[O-] + ClCl → BC(Cl)[N+](=O)[O-] + Cl                                    chlorination of a saturated carbon               -23.5
BC[N+](=O)[O-] + 3 [H][H] → BCN + 2 O                                              reduction of the nitro group with hydrogen       -101.1
O=[N+]([O-])c1c[nH]cn1 + 3 [H][H] → Nc1c[nH]cn1 + 2 O                              reduction of the nitro group with hydrogen       -111.2
O=[N+]([O-])c1c[nH]cn1 + O[N+](=O)[O-] → O=[N+]([O-])c1c[nH]c([N+](=O)[O-])n1 + O  nitration of the aromatic ring with nitric acid  -22.9
O=[N+]([O-])c1c[nH]cn1 + ClCl → O=[N+]([O-])c1c[nH]c(Cl)n1 + Cl                    chlorination of the aromatic ring                -26.1
O=[N+]([O-])c1c[nH]cn1 + O[N+](=O)[O-] → O=[N+]([O-])c1nc[nH]c1[N+](=O)[O-] + O    nitration of the aromatic ring with nitric acid  -17.7
COC(=N)CNC(C)=O + ClCl → COC(=N)CNC(=O)CCl + Cl                                    chlorination of a saturated carbon               -26.9
COC(=N)CNC(C)=O + [H][H] → COC(N)CNC(C)=O                                          hydrogenation of the C=N bond                    -14.0
COC(=N)CNC(C)=O + C → CCNC(C)=O + COC=N                                            exchange of groups with methane                  7.3
COC(=N)CNC(C)=O + O → CC(=O)O + COC(=N)CN                                          hydrolysis of the C(=O)-N bond                   4.4
CCCCCP(C)(C)=O + C → CCC + CCCP(C)(C)=O                                            exchange of groups with methane                  2.9
CCCCCP(C)(C)=O + C → CC + CCCCP(C)(C)=O                                            exchange of groups with methane                  2.7
CCCCCP(C)(C)=O + ClCl → CCCCC(Cl)P(C)(C)=O + Cl                                    chlorination of a saturated carbon               -28.9
CCCCCP(C)(C)=O + ClCl → CC(Cl)CCCP(C)(C)=O + Cl                                    chlorination of a saturated carbon               -33.6
CP(C)COCCN + C → CCOCP(C)C + CN                                                    exchange of groups with methane                  5.0
CP(C)COCCN + ClCl → CP(C)C(Cl)OCCN + Cl                                            chlorination of a saturated carbon               -32.8
CP(C)COCCN + ClCl → CP(CCl)COCCN + Cl                                              chlorination of a saturated carbon               -26.3
CP(C)COCCN + C → CCN + COCP(C)C                                                    exchange of groups with methane                  6.5
O=C1CCCN1Cl + ClCl → O=C1CC(Cl)CN1Cl + Cl                                          chlorination of a saturated carbon               -28.2
O=C1CCCN1Cl + ClCl → O=C1CCC(Cl)N1Cl + Cl                                          chlorination of a saturated carbon               -31.8